Calculated positions (Å), relaxed molecules. Atoms in the order of the SMILES, hydrogens last

atom x y z
C1 -0.638 -2.000 2.276
C2 -0.421 -1.020 1.175
C3 0.775 -0.722 0.655
C4 0.995 0.248 -0.434
O5 2.121 0.456 -0.848
C6 -0.193 0.978 -1.027
C7 0.246 1.919 -2.127
Cl8 -1.172 2.773 -2.803
H9 -1.114 -1.518 3.131
H10 0.300 -2.444 2.603
H11 -1.307 -2.799 1.951
H12 -1.305 -0.527 0.784
H13 1.677 -1.196 1.023
H14 -0.708 1.533 -0.241
H15 -0.908 0.252 -1.416
H16 0.720 1.388 -2.943
H17 0.930 2.675 -1.758

SMILES: C/C=C/C(=O)CCCl

atom x y z
O1 0.972 -4.207 -1.756
C2 1.252 -3.295 -1.054
Br3 2.687 -3.547 0.286
C4 0.624 -1.970 -1.079
C5 0.940 -0.957 -0.271
C6 0.265 0.373 -0.314
O7 -0.638 0.399 -1.395
C8 -0.427 0.655 1.023
C9 -0.870 2.095 1.164
O10 -1.800 2.382 0.119
H11 -0.148 -1.864 -1.828
H12 1.719 -1.080 0.471
H13 1.050 1.131 -0.456
H14 -1.217 1.156 -1.256
H15 0.261 0.433 1.841
H16 -1.284 -0.013 1.115
H17 -0.005 2.759 1.090
H18 -1.340 2.247 2.139
H19 -2.041 3.309 0.158

SMILES: O=C(Br)/C=C/[C@@H](O)CCO

atom x y z
C1 3.003 -1.310 1.163
O2 2.105 -0.256 1.547
C3 1.224 0.088 0.615
O4 1.155 -0.412 -0.483
C5 0.310 1.196 1.077
C6 -0.710 1.430 -0.006
O7 -0.842 2.465 -0.611
C8 -1.635 0.247 -0.301
O9 -1.920 -0.529 0.575
C10 -2.154 0.186 -1.721
C11 -3.129 -0.878 -1.915
N12 -3.904 -1.718 -2.080
H13 2.441 -2.208 0.923
H14 3.641 -1.472 2.023
H15 3.586 -1.006 0.299
H16 0.879 2.105 1.254
H17 -0.178 0.890 2.003
H18 -1.295 0.031 -2.377
H19 -2.579 1.154 -1.985

SMILES: COC(=O)CC(=O)C(=O)CC#N